## Bonds broken and formed (calculated, gas phase, 298.15 K, bond dissociation enthalpies in kJ/mol, machine-learned potential, ±1.9 kJ/mol)

CS(=O)(=O)CC(=O)C(O)CCl + CCl → C + CS(=O)(=O)CC(=O)C(O)(Cl)CCl
Broken: H-C in CS(=O)(=O)CC(=O)C(O)CCl 342, C-Cl in CCl 350
Formed: H-C in C 438, C-Cl in CS(=O)(=O)CC(=O)C(O)(Cl)CCl 269
ΔH = 692 - 707 = -15 kJ/mol

C=NCOC + O → COCO + C=N
Broken: C-N in C=NCOC 303, O-H in O 496
Formed: C-O in COCO 409, N-H in C=N 367
ΔH = 799 - 776 = 23 kJ/mol

NCC=CCC=O + N → NC=CCN + CC=O
Broken: C-C in NCC=CCC=O 393, N-H in N 449
Formed: C-N in NC=CCN 433, C-H in CC=O 399
ΔH = 842 - 832 = 10 kJ/mol